Conformers (computed, gas phase, atoms numbered as in the SMILES, hydrogens last, ±0.4 kJ/mol)

CCc1cc(C(C)=O)cc(C(F)(F)F)n1

conformer: shape, ΔE (kJ/mol)
- 1: C1-C2-C3-C4 111°; C4-C5-C6-C7 180°; C9-C10-C11-F12 118°, 0.0
- 2: C1-C2-C3-C4 -102°; C4-C5-C6-C7 180°; C9-C10-C11-F12 -122°, 0.0
- 3: C1-C2-C3-C4 -109°; C4-C5-C6-C7 0°; C9-C10-C11-F12 -121°, 1.5

CC(C)[C@@H](CC#N)C(=O)O

- 1: C1-C2-C4-C5 -61°; C2-C4-C5-C6 -56°; C2-C4-C8-O9 -91°; C4-C8-O10-H21 -179°, 0.0
- 2: C1-C2-C4-C5 71°; C2-C4-C5-C6 -167°; C2-C4-C8-O9 -101°; C4-C8-O10-H21 -178°, 1.5
- 3: C1-C2-C4-C5 61°; C2-C4-C5-C6 -180°; C2-C4-C8-O9 -69°; C4-C8-O10-H21 179°, 2.1
- 4: C1-C2-C4-C5 -64°; C2-C4-C5-C6 -59°; C2-C4-C8-O9 84°; C4-C8-O10-H21 179°, 4.1
- 5: C1-C2-C4-C5 49°; C2-C4-C5-C6 55°; C2-C4-C8-O9 -18°; C4-C8-O10-H21 177°, 4.2

CC(=O)NCNCF

- 1: C1-C2-N4-C5 172°; C2-N4-C5-N6 -68°; N4-C5-N6-C7 -74°; C5-N6-C7-F8 61°, 0.0
- 2: C1-C2-N4-C5 -176°; C2-N4-C5-N6 70°; N4-C5-N6-C7 162°; C5-N6-C7-F8 61°, 8.1
- 3: C1-C2-N4-C5 -178°; C2-N4-C5-N6 97°; N4-C5-N6-C7 -88°; C5-N6-C7-F8 -67°, 12.4
- 4: C1-C2-N4-C5 -12°; C2-N4-C5-N6 -99°; N4-C5-N6-C7 -79°; C5-N6-C7-F8 60°, 17.5
- 5: C1-C2-N4-C5 9°; C2-N4-C5-N6 72°; N4-C5-N6-C7 64°; C5-N6-C7-F8 59°, 18.1

17
CC(=O)NCNCF conformer 1, 0.0 kJ/mol
C 0.46 2.59 -0.43
C -0.46 1.40 -0.26
O -1.50 1.46 0.37
N -0.07 0.26 -0.89
C -0.81 -0.96 -0.62
N -0.68 -1.49 0.71
C 0.53 -2.12 1.03
F 1.66 -1.26 0.94
H 1.50 2.30 -0.33
H 0.20 3.33 0.32
H 0.31 3.01 -1.42
H 0.91 0.17 -1.09
H -1.86 -0.74 -0.80
H -0.48 -1.72 -1.33
H -0.99 -0.83 1.41
H 0.52 -2.48 2.05
H 0.74 -2.92 0.33

17
CC(=O)NCNCF conformer 2, 8.1 kJ/mol
C -2.91 -0.65 -0.07
C -1.60 0.08 -0.23
O -1.50 1.29 -0.13
N -0.52 -0.70 -0.54
C 0.78 -0.08 -0.63
N 1.27 0.34 0.67
C 2.65 0.58 0.74
F 3.08 1.60 -0.14
H -3.55 -0.39 -0.91
H -3.39 -0.29 0.84
H -2.79 -1.73 -0.03
H -0.58 -1.68 -0.36
H 1.48 -0.81 -1.04
H 0.70 0.75 -1.33
H 0.73 1.13 0.99
H 2.93 0.90 1.74
H 3.20 -0.31 0.44

17
CC(=O)NCNCF conformer 3, 12.4 kJ/mol
C 1.72 -2.05 0.63
C 1.23 -0.71 0.13
O 1.65 -0.20 -0.89
N 0.31 -0.10 0.94
C -0.30 1.16 0.60
N -1.60 0.99 -0.03
C -1.57 0.84 -1.43
F -1.16 2.01 -2.08
H 2.53 -1.88 1.34
H 2.10 -2.61 -0.21
H 0.94 -2.61 1.13
H -0.12 -0.65 1.66
H 0.41 1.69 -0.04
H -0.44 1.73 1.52
H -2.25 1.71 0.25
H -2.57 0.62 -1.81
H -0.86 0.07 -1.71

17
CC(=O)NCNCF conformer 4, 17.5 kJ/mol
C 1.51 0.12 -1.96
C 0.12 -0.45 -1.81
O -0.32 -1.28 -2.59
N -0.63 0.00 -0.76
C -0.17 0.80 0.35
N 0.11 0.06 1.57
C -1.01 -0.30 2.34
F -1.92 -1.12 1.65
H 1.48 1.21 -2.08
H 1.95 -0.32 -2.85
H 2.14 -0.11 -1.10
H -1.51 -0.49 -0.64
H 0.73 1.32 0.04
H -0.92 1.54 0.60
H 0.73 -0.72 1.41
H -0.70 -0.85 3.22
H -1.57 0.59 2.62

CC(=O)[C@@H]1[C@@H](OC(=O)[C@@H]2N[C@@H](C(N)=O)CCS2)CCC[C@@]1(C)Br

- 1: C1-C2-C4-C5 -123°; C4-C5-O6-C7 -153°; C5-O6-C7-O8 -2°; O6-C7-C9-N10 59°; N10-C11-C12-N13 -29°; C2 on C4 equatorial; O6 on C5 equatorial; C22 on C21 axial; Br23 on C21 equatorial; C7 on C9 equatorial; C12 on C11 axial, 0.0
- 2: C1-C2-C4-C5 -122°; C4-C5-O6-C7 -159°; C5-O6-C7-O8 3°; O6-C7-C9-N10 -159°; N10-C11-C12-N13 -119°; C2 on C4 equatorial; O6 on C5 equatorial; C22 on C21 axial; Br23 on C21 equatorial; C7 on C9 equatorial; C12 on C11 axial, 12.1
- 3: C1-C2-C4-C5 -124°; C4-C5-O6-C7 -156°; C5-O6-C7-O8 -4°; O6-C7-C9-N10 180°; N10-C11-C12-N13 -28°, 13.5
- 4: C1-C2-C4-C5 -127°; C4-C5-O6-C7 63°; C5-O6-C7-O8 -1°; O6-C7-C9-N10 -153°; N10-C11-C12-N13 -26°; hydrogen bond N10-H···O8 2.17 Å, 19.9
- 5: C1-C2-C4-C5 -141°; C4-C5-O6-C7 -76°; C5-O6-C7-O8 5°; O6-C7-C9-N10 -141°; N10-C11-C12-N13 -24°, 23.1